# Geometry and vibrations of NC[SiH2]c1ccc(N)cc1, C7H12N2Si (computed, gas phase, Å, at the energy minimum)

22
NC[SiH2]c1ccc(N)cc1 C7H12N2Si
C -2.057 -0.222 0.390
H -3.696 -1.796 1.616
H 0.516 0.072 -2.378
C -0.456 -1.397 1.743
H 2.939 1.730 -2.270
H 1.475 0.397 -3.647
H 2.709 1.673 0.783
Si 1.611 1.633 -0.210
H -2.587 -2.608 2.557
H -0.217 -2.193 2.438
N -2.757 -2.153 1.676
C 2.276 0.976 -1.840
H 1.071 2.992 -0.414
C -1.057 0.643 -0.032
H 1.541 -0.661 1.693
H -1.313 1.436 -0.724
C 0.536 -0.527 1.312
C -1.768 -1.252 1.287
C 0.266 0.514 0.415
N 1.152 0.760 -2.761
H 2.887 0.083 -1.660
H -3.070 -0.100 0.026

Frequencies (harmonic, cm-1): 30, 59, 99, 152, 182, 246, 280, 301, 332, 377, 383, 405, 512, 566, 601, 634, 647, 670, 706, 738, 786, 829, 839, 842, 865, 921, 952, 962, 983, 1034, 1066, 1088, 1105, 1142, 1144, 1208, 1263, 1302, 1312, 1354, 1361, 1447, 1482, 1545, 1614, 1647, 1663, 1669, 2228, 2244, 2975, 3064, 3159, 3161, 3176, 3179, 3495, 3571, 3580, 3675
Zero-point energy: 112.7 kcal/mol
Entropy at 298.15 K (vibrations below 60 cm^-1 counted as 60): 430.6 J/(mol K)
Rotational constants (GHz): 2.565, 0.591, 0.546